**Bond lengths and angles (computed, isolated molecules, atoms numbered as in the SMILES, hydrogens last)**

O=C(/C=C\CO)C1CC1:

bond: length (Å)
O1=C2: 1.225
C2-C3: 1.478
C3=C4: 1.342
C4-C5: 1.509
C5-O6: 1.412
C2-C7: 1.481
C7-C8: 1.516
C8-C9: 1.483
C9-C7: 1.516
C3-H10: 1.082
C4-H11: 1.084
C5-H12: 1.087
C5-H13: 1.094
O6-H14: 0.966
C7-H15: 1.079
C8-H16: 1.078
C8-H17: 1.079
C9-H18: 1.079
C9-H19: 1.078

angle: value (degrees)
O1-C2-C3: 122.7
O1-C2-C7: 120.7
C3-C2-C7: 116.6
C2-C3-C4: 124.6
C3-C4-C5: 126.0
C4-C5-O6: 112.8
C2-C7-C8: 116.6
C2-C7-C9: 116.8
C8-C7-C9: 58.6
C7-C8-C9: 60.7
C8-C9-C7: 60.7

CC(C)(C)c1nc(/C=N/c2ccccc2C=O)n(B(O)O)n1:

bond: length (Å)
C1-C2: 1.531
C2-C3: 1.524
C2-C4: 1.531
C2-C5: 1.501
C5:N6: 1.362
N6:C7: 1.321
C7-C8: 1.457
C8=N9: 1.274
N9-C10: 1.408
C10:C11: 1.393
C11:C12: 1.391
C12:C13: 1.389
C13:C14: 1.389
C14:C15: 1.393
C15-C16: 1.479
C16=O17: 1.209
C7:N18: 1.359
N18-B19: 1.505
B19-O20: 1.349
B19-O21: 1.333
N18:N22: 1.366
N22:C5: 1.320
C15:C10: 1.405
C1-H23: 1.090
C1-H24: 1.089
C1-H25: 1.090
C3-H26: 1.090
C3-H27: 1.089
C3-H28: 1.089
C4-H29: 1.090
C4-H30: 1.089
C4-H31: 1.090
C8-H32: 1.090
C11-H33: 1.081
C12-H34: 1.081
C13-H35: 1.080
C14-H36: 1.083
C16-H37: 1.105
O20-H38: 0.963
O21-H39: 0.977

angle: value (degrees)
C1-C2-C3: 110.0
C1-C2-C4: 109.4
C1-C2-C5: 108.6
C3-C2-C4: 110.0
C3-C2-C5: 110.5
C4-C2-C5: 108.2
C2-C5-N6: 122.5
C2-C5-N22: 124.1
N6-C5-N22: 113.5
C5-N6-C7: 103.4
N6-C7-C8: 119.9
N6-C7-N18: 111.1
C8-C7-N18: 129.0
C7-C8-N9: 123.9

CC(C)(C)c1nc(/C=N\c2ccccc2C=O)n(B(O)O)n1:

bond: length (Å)
C1-C2: 1.531
C2-C3: 1.531
C2-C4: 1.524
C2-C5: 1.500
C5:N6: 1.373
N6:C7: 1.313
C7-C8: 1.484
C8=N9: 1.272
N9-C10: 1.413
C10:C11: 1.397
C11:C12: 1.388
C12:C13: 1.394
C13:C14: 1.386
C14:C15: 1.395
C15-C16: 1.479
C16=O17: 1.213
C7:N18: 1.357
N18-B19: 1.471
B19-O20: 1.351
B19-O21: 1.346
N18:N22: 1.371
N22:C5: 1.315
C15:C10: 1.400
C1-H23: 1.089
C1-H24: 1.090
C1-H25: 1.090
C3-H26: 1.090
C3-H27: 1.089
C3-H28: 1.091
C4-H29: 1.089
C4-H30: 1.090
C4-H31: 1.089
C8-H32: 1.085
C11-H33: 1.081
C12-H34: 1.081
C13-H35: 1.080
C14-H36: 1.081
C16-H37: 1.099
O20-H38: 0.960
O21-H39: 0.964

angle: value (degrees)
C1-C2-C3: 109.4
C1-C2-C4: 110.1
C1-C2-C5: 108.5
C3-C2-C4: 110.0
C3-C2-C5: 108.3
C4-C2-C5: 110.5
C2-C5-N6: 122.1
C2-C5-N22: 124.2
N6-C5-N22: 113.8
C5-N6-C7: 103.3
N6-C7-C8: 123.2
N6-C7-N18: 111.1
C8-C7-N18: 125.7
C7-C8-N9: 125.7